# Conformers of FC(F)[C@H](Nc1ccc(S)nc1)[C@H]1OCCCS1, calculated (gas phase, atoms numbered as in the SMILES, hydrogens last, ±0.4 kJ/mol)

{"conformer": "1", "shape": "F1-C2-C4-N5 -174°; C2-C4-N5-C6 66°; C4-N5-C6-C7 24°; C8-C9-S10-H24 -180°; C2-C4-C13-O14 81°; C4 on C13 equatorial", "energy_above_the_lowest_kj_per_mol": 0.0}
{"conformer": "2", "shape": "F1-C2-C4-N5 -176°; C2-C4-N5-C6 149°; C4-N5-C6-C7 -49°; C8-C9-S10-H24 2°; C2-C4-C13-O14 82°; C4 on C13 equatorial", "energy_above_the_lowest_kj_per_mol": 0.3}
{"conformer": "3", "shape": "F1-C2-C4-N5 56°; C2-C4-N5-C6 124°; C4-N5-C6-C7 37°; C8-C9-S10-H24 -1°; C2-C4-C13-O14 -175°; C4 on C13 equatorial", "energy_above_the_lowest_kj_per_mol": 2.5}
{"conformer": "4", "shape": "F1-C2-C4-N5 176°; C2-C4-N5-C6 126°; C4-N5-C6-C7 -40°; C8-C9-S10-H24 -179°; C2-C4-C13-O14 69°", "energy_above_the_lowest_kj_per_mol": 8.7}
{"conformer": "5", "shape": "F1-C2-C4-N5 91°; C2-C4-N5-C6 90°; C4-N5-C6-C7 161°; C8-C9-S10-H24 179°; C2-C4-C13-O14 165°; C4 on C13 axial; hydrogen bond N5-H···O14 2.17 Å", "energy_above_the_lowest_kj_per_mol": 10.7}